# Computed electron affinities of radicals (gas phase, 298.15 K, ±0.4 kcal/mol)

| radical | anion | electron affinity (kcal/mol) |
| --- | --- | --- |
| OC1=N[N]CC1 | OC1=N[N-]CC1 | 17.8 |
| [O]C1=NNCC1 | [O-]C1=NNCC1 | 37.3 |